# Computed reaction enthalpies from bond strengths (gas phase, 298.15 K, bond dissociation enthalpies in kJ/mol, ±3 kJ/mol)

CC(=O)C=CC1CC1c1ccc(C#N)cc1 + hydrogen chloride, Cl → N#Cc1ccc(C2CC2Cl)cc1 + C=CC(C)=O
Broken: C-C in CC(=O)C=CC1CC1c1ccc(C#N)cc1 463.1, Cl-H in hydrogen chloride, Cl 431.1
Formed: C-Cl in N#Cc1ccc(C2CC2Cl)cc1 375.9, C-H in C=CC(C)=O 462.5
ΔH = 894.2 - 838.4 = 55.8 kJ/mol